## Tautomers, computed (gas phase, 298.15 K, ±0.2 to 0.8 kcal/mol)

tautomer A: tautomer B, ΔH (A to B) (kcal/mol), ΔG (A to B) (kcal/mol)
- O=P(O)(O)OC(O)=CC1CO1: O=C(CC1CO1)OP(=O)(O)O, -18.2, -18.9
- OCc1cc(Cc2ccccc2)n[nH]1: OCc1cc(Cc2ccccc2)[nH]n1, -0.6, -0.6
- CC(CC=[N+]([O-])O)=C(O)O: CC(CC[N+](=O)[O-])C(=O)O, -34.3, -34.5
- CC(CC=[N+]([O-])O)C(=O)O: CC(CC[N+](=O)[O-])C(=O)O, -11.7, -11.6
- CC(CC[N+](=O)[O-])=C(O)O: CC(CC[N+](=O)[O-])C(=O)O, -21.8, -22.1
- CS(=O)(=O)C1CCC(C(=N)O)C(CO)C1: CS(=O)(=O)C1CCC(C(N)=O)C(CO)C1, -12.9, -12.6
- CS(=O)(=O)C1CCC(=C(N)O)C(CO)C1: CS(=O)(=O)C1CCC(C(N)=O)C(CO)C1, -25.5, -25.4
- O=[N+]([O-])C1=C(O)CCCC1: O=C1CCCCC1[N+](=O)[O-], 2.1, 1.2
- O=[N+]([O-])C1CCCC=C1O: O=C1CCCCC1[N+](=O)[O-], -6.2, -6.7
- [O-][N+](O)=C1CCCC=C1O: O=C1CCCCC1[N+](=O)[O-], -11.6, -11.9
- O=C1CCCCC1=[N+]([O-])O: O=C1CCCCC1[N+](=O)[O-], -1.2, -2.1
- OC(=NCc1ccccc1)C1=CC=CC(=S)C1: O=C(NCc1ccccc1)c1cccc(S)c1, -36.5, -36.6
- O=C(NCc1ccccc1)C1=CC=CC(=S)C1: O=C(NCc1ccccc1)c1cccc(S)c1, -24.4, -24.4
- OC(=NCc1ccccc1)c1cccc(S)c1: O=C(NCc1ccccc1)c1cccc(S)c1, -13.5, -13.5
- OCC=Nc1cccc(C2CC2)c1: O=CCNc1cccc(C2CC2)c1, -4.9, -4.8
- OC=CNc1cccc(C2CC2)c1: O=CCNc1cccc(C2CC2)c1, -5.3, -5.6
- C=CC(=C)O: C=CC(C)=O, -9.8, -10.4
- N=C(O)c1cccc(CCBr)c1: NC(=O)c1cccc(CCBr)c1, -11.6, -11.3
- CC(=O)Oc1cccc(C(O)=NCC(F)(F)F)c1: CC(=O)Oc1cccc(C(=O)NCC(F)(F)F)c1, -13.6, -13.7
- C=C(O)Oc1cccc(C(O)=NCC(F)(F)F)c1: CC(=O)Oc1cccc(C(=O)NCC(F)(F)F)c1, -39.2, -40.0
- C=C(O)Oc1cccc(C(=O)NCC(F)(F)F)c1: CC(=O)Oc1cccc(C(=O)NCC(F)(F)F)c1, -25.4, -25.8
- C=Cc1cccc(OC(=C)O)c1: C=Cc1cccc(OC(C)=O)c1, -24.3, -24.7